Calculated positions (Å), a relaxed molecule. Atoms in the order of the SMILES, hydrogens last

atom x y z
C1 -1.520 -1.066 -1.703
O2 -0.895 -0.045 -0.961
C3 0.438 -0.378 -0.638
C4 1.025 0.765 0.162
C5 0.261 1.035 1.443
F6 0.711 2.178 2.030
N7 0.418 -0.141 2.339
O8 0.904 0.120 3.409
H9 -0.994 -1.242 -2.647
H10 -2.533 -0.741 -1.915
H11 -1.549 -2.002 -1.138
H12 1.022 -0.525 -1.554
H13 0.465 -1.311 -0.067
H14 2.066 0.555 0.408
H15 0.993 1.680 -0.429
H16 -0.812 1.117 1.261

SMILES: COCC[C@H](F)N=O